Computed isomers (isolated molecules, 298.15 K)

**C15H14N2O6S (±1.4 kJ/mol)**

isomer	enthalpy above the lowest of these (kJ/mol)
O=C(O[C@H]1CC[C@@H]([N+](=O)[O-])S1)c1ccc(Oc2cc[nH]c2)c(O)c1	10
O=C(O[C@H]1CC[C@H]([N+](=O)[O-])S1)c1ccc(Oc2cc[nH]c2)c(O)c1	0

**C4H7BO4 (±1.7 kJ/mol)**

isomer	enthalpy above the lowest of these (kJ/mol)
O=C(O)[C@H]1C[C@H]1B(O)O	0
OB(O)[C@H]1C=CCOO1	330

**C11H11FO2 (±3 kJ/mol)**

isomer	enthalpy above the lowest of these (kJ/mol)
O=C(/C=C/[C@H](O)CF)c1ccccc1	123
CC(=O)/C=C/[C@H](O)c1ccc(F)cc1	118
O=C[C@H](/C=C/CO)c1ccc(F)cc1	163
C#CC[C@H](O)[C@H](O)c1ccc(F)cc1	225
O=C1O[C@H](Cc2ccccc2)C[C@H]1F	28
O=C(F)CCC(=O)Cc1ccccc1	0
O=C[C@H](/C=C/c1ccc(F)cc1)CO	142
COC(=O)c1cccc(/C=C/CF)c1	81

**C14H29N2O7P (±1.4 kJ/mol)**

isomer	enthalpy above the lowest of these (kJ/mol)
CP(C)NCC[C@H](CCC(=O)O)[C@@]1(C[C@H](O)OCO)N[C@]1(O)CO	10
CP(C)NCC[C@H](CCC(=O)O)[C@]1(C[C@@H](O)OCO)N[C@]1(O)CO	17
CP(C)NCC[C@H](CCC(=O)O)[C@]1(C[C@H](O)OCO)N[C@@]1(O)CO	0
CP(C)NCC[C@H](CCC(=O)O)[C@]1(C[C@@H](O)OCO)N[C@@]1(O)CO	21

**C12H17FN3O2PS (±1.3 kJ/mol)**

isomer	enthalpy above the lowest of these (kJ/mol)
CP(C)OC(=O)[C@H]1CCCC[C@@H]1/N=C(\F)c1csnn1	0
CP(C)OC(=O)[C@H]1CCCC[C@H]1/N=C(/F)c1csnn1	13
CP(C)OC(=O)[C@H]1CCCC[C@H]1/N=C(\F)c1csnn1	8
CP(C)OC(=O)[C@H]1CCCC[C@@H]1/N=C(/F)c1csnn1	6

**C6H8FNO (±0.8 kJ/mol)**

isomer	enthalpy above the lowest of these (kJ/mol)
NC(=O)/C=C/[C@H]1C[C@H]1F	0
NC(=O)/C=C\[C@H]1C[C@@H]1F	3
NC(=O)/C=C/[C@H]1C[C@@H]1F	0
NC(=O)/C=C\[C@H]1C[C@H]1F	2